Conformers (computed, isolated molecules, atoms numbered as in the SMILES, hydrogens last, machine-learned potential, ±0.1 kcal/mol)

C1C[C@H]2SCNC[C@H]2N1:

conformer,shape,ΔE (kcal/mol)
1,C2 on C3 equatorial; N9 on C8 axial,0.00
2,C2 on C3 axial; N9 on C8 equatorial,1.09
3,differs in other angles,3.92
4,C2 on C3 axial; N9 on C8 equatorial,4.45
5,C2 on C3 equatorial; N9 on C8 axial,6.04

C1C[C@H]2SCNC[C@@H]2N1:

conformer,shape,ΔE (kcal/mol)
1,C2 on C3 equatorial; N9 on C8 equatorial,0.00
2,C2 on C3 equatorial; N9 on C8 equatorial,2.96
3,differs in other angles,4.91

CC(=O)C(=C=O)CN(C)C:

conformer,shape,ΔE (kcal/mol)
1,C1-C2-C4-C5 -2°; C2-C4-C7-N8 -95°; C4-C7-N8-C9 60°,0.00
2,C1-C2-C4-C5 0°; C2-C4-C7-N8 104°; C4-C7-N8-C9 173°,0.93
3,C1-C2-C4-C5 -4°; C2-C4-C7-N8 105°; C4-C7-N8-C9 173°,0.94
4,C1-C2-C4-C5 -177°; C2-C4-C7-N8 71°; C4-C7-N8-C9 -170°,1.78
5,C1-C2-C4-C5 0°; C2-C4-C7-N8 -152°; C4-C7-N8-C9 -71°,3.19

C=Cc1ccc([C@H](C)CCN)c(C)c1:

conformer,shape,ΔE (kcal/mol)
1,C1-C2-C3-C4 -178°; C5-C6-C7-C8 69°; C6-C7-C9-C10 -59°; C7-C9-C10-N11 -179°; C9-C10-N11-H28 66°,0.00
2,C1-C2-C3-C4 173°; C5-C6-C7-C8 79°; C6-C7-C9-C10 -55°; C7-C9-C10-N11 -57°; C9-C10-N11-H28 66°,0.13
3,C1-C2-C3-C4 175°; C5-C6-C7-C8 36°; C6-C7-C9-C10 -172°; C7-C9-C10-N11 59°; C9-C10-N11-H28 -177°,0.13
4,C1-C2-C3-C4 -173°; C5-C6-C7-C8 62°; C6-C7-C9-C10 -66°; C7-C9-C10-N11 74°; C9-C10-N11-H28 61°,0.57
5,C1-C2-C3-C4 -172°; C5-C6-C7-C8 36°; C6-C7-C9-C10 -170°; C7-C9-C10-N11 177°; C9-C10-N11-H28 61°,0.69